Enthalpies of isomers (calculated, gas phase, 298.15 K, ±0.3 kcal/mol):

C14H18N2O2

| isomer | ΔH relative to the lowest isomer listed (kcal/mol) |
| --- | --- |
| O=Cc1ccc(/N=C/[C@]2(CO)CCCNC2)cc1 | 0.0 |
| O=Cc1ccc(/N=C\[C@]2(CO)CCCNC2)cc1 | 5.6 |

C11H15NO

| isomer | ΔH relative to the lowest isomer listed (kcal/mol) |
| --- | --- |
| Nc1ccc(C/C=C/CCO)cc1 | 0.0 |
| Nc1ccc(C/C=C\CCO)cc1 | 0.7 |